Deprotonation enthalpies, calculated (isolated molecules, 298.15 K, from a machine-learned potential, ±2 kJ/mol)

CC(=O)NCOC(C)=S:

ion formed: atom; deprotonation enthalpy (kJ/mol)
CC(=O)[N-]COC(C)=S: N; 1469.2
[CH2-]C(=O)NCOC(C)=S: C; 1533.8

COC(=O)CC=[N+]=[N-]:

COC(=O)[CH-]C=[N+]=[N-]: C; 1490.8

CC(=O)NC(F)(F)C[Si](C)(C)c1cccc(NO)c1:

CC(=O)[N-]C(F)(F)C[Si](C)(C)c1cccc(NO)c1: N; 1395.4
CC(=O)NC(F)(F)C[Si](C)(C)c1cccc([N-]O)c1: N; 1441.0
CC(=O)NC(F)(F)C[Si](C)(C)c1cccc(N[O-])c1: O; 1459.1
[CH2-]C(=O)NC(F)(F)C[Si](C)(C)c1cccc(NO)c1: C; 1468.7

O=CC1CC(CO)C(=O)O1:

O=C[C-]1CC(CO)C(=O)O1: C; 1460.7
O=CC1C[C-](CO)C(=O)O1: C; 1477.0
O=CC1CC(C[O-])C(=O)O1: O; 1498.3

CCNS(=O)(=O)c1cccc(CN)c1:

CC[N-]S(=O)(=O)c1cccc(CN)c1: N; 1433.0
CCNS(=O)(=O)c1cccc(C[NH-])c1: N; 1589.5

C=Cc1cc(C(N)=O)[nH]n1:

C=Cc1cc(C(N)=O)[n-]n1: N; 1409.9
C=Cc1cc(C([NH-])=O)[nH]n1: N; 1448.8